Calculated proton affinities (gas phase, 298.15 K, ±0.018 eV)

CC(O)=CF

ion formed	atom	proton affinity (eV)
CC([OH2+])=CF	O	7.483

CC(O)=CN

ion formed	atom	proton affinity (eV)
CC(O)=C[NH3+]	N	9.393

CC(O)=CN(C)C

ion formed	atom	proton affinity (eV)
CC(O)=C[NH+](C)C	N	9.911

CC(O)=COC(F)(F)F

ion formed	atom	proton affinity (eV)
CC([OH2+])=COC(F)(F)F	O	7.494
CC(O)=C[OH+]C(F)(F)F	O	7.325